**Electron affinities of radicals (calculated, gas phase, 298.15 K, ±0.6 kcal/mol)**

| radical | anion | electron affinity (kcal/mol) |
| --- | --- | --- |
| CSc1ccc2cc([N]C(C)=O)oc2c1 | CSc1ccc2cc([N-]C(C)=O)oc2c1 | 63.8 |
| [CH2]C(=O)Nc1cc2ccc(SC)cc2o1 | [CH2-]C(=O)Nc1cc2ccc(SC)cc2o1 | 53.2 |